## Enthalpies of homolysis, calculated (isolated molecules, 298.15 K, some bonds left out, ±0.5 kcal/mol)

### c1cn[nH]c1

{"bond": "C-H", "radicals_formed": "[c]1cn[nH]c1 + [H]", "enthalpy_of_homolysis_kcal_per_mol": 120.7}
{"bond": "C-H", "radicals_formed": "[c]1cc[nH]n1 + [H]", "enthalpy_of_homolysis_kcal_per_mol": 117.5}
{"bond": "N-H", "radicals_formed": "C1=C[N]N=C1 + [H]", "enthalpy_of_homolysis_kcal_per_mol": 108.9}
{"bond": "C-H", "radicals_formed": "[c]1ccn[nH]1 + [H]", "enthalpy_of_homolysis_kcal_per_mol": 119.7}

### CSCC(=O)NCF

{"bond": "C-S", "radicals_formed": "[CH3] + O=C(C[S])NCF", "enthalpy_of_homolysis_kcal_per_mol": 75.4}
{"bond": "C-S", "radicals_formed": "C[S] + [CH2]C(=O)NCF", "enthalpy_of_homolysis_kcal_per_mol": 71.1}
{"bond": "C-C", "radicals_formed": "[CH2]SC + O=[C]NCF", "enthalpy_of_homolysis_kcal_per_mol": 82.5}
{"bond": "C-N", "radicals_formed": "CSC[C]=O + [NH]CF", "enthalpy_of_homolysis_kcal_per_mol": 97.7}
{"bond": "C-N", "radicals_formed": "CSCC([NH])=O + [CH2]F", "enthalpy_of_homolysis_kcal_per_mol": 102.7}
{"bond": "C-F", "radicals_formed": "[CH2]NC(=O)CSC + [F]", "enthalpy_of_homolysis_kcal_per_mol": 109.2}
{"bond": "C-H", "radicals_formed": "[CH2]SCC(=O)NCF + [H]", "enthalpy_of_homolysis_kcal_per_mol": 95.5}
{"bond": "C-H", "radicals_formed": "CS[CH]C(=O)NCF + [H]", "enthalpy_of_homolysis_kcal_per_mol": 89.4}
{"bond": "N-H", "radicals_formed": "CSCC(=O)[N]CF + [H]", "enthalpy_of_homolysis_kcal_per_mol": 111.0}
{"bond": "C-H", "radicals_formed": "CSCC(=O)N[CH]F + [H]", "enthalpy_of_homolysis_kcal_per_mol": 99.2}

### CCOC(F)(F)F

{"bond": "C-C", "radicals_formed": "[CH3] + [CH2]OC(F)(F)F", "enthalpy_of_homolysis_kcal_per_mol": 92.0}
{"bond": "C-O", "radicals_formed": "[CH2]C + [O]C(F)(F)F", "enthalpy_of_homolysis_kcal_per_mol": 99.5}
{"bond": "C-O", "radicals_formed": "CC[O] + F[C](F)F", "enthalpy_of_homolysis_kcal_per_mol": 105.6}
{"bond": "C-F", "radicals_formed": "CCO[C](F)F + [F]", "enthalpy_of_homolysis_kcal_per_mol": 128.3}
{"bond": "C-H", "radicals_formed": "[CH2]COC(F)(F)F + [H]", "enthalpy_of_homolysis_kcal_per_mol": 103.3}
{"bond": "C-H", "radicals_formed": "C[CH]OC(F)(F)F + [H]", "enthalpy_of_homolysis_kcal_per_mol": 98.8}

### OCCc1ccc(O)s1

{"bond": "C-O", "radicals_formed": "[OH] + [CH2]Cc1ccc(O)s1", "enthalpy_of_homolysis_kcal_per_mol": 95.8}
{"bond": "C-C", "radicals_formed": "[CH2]O + [CH2]c1ccc(O)s1", "enthalpy_of_homolysis_kcal_per_mol": 72.3}
{"bond": "C-C", "radicals_formed": "[CH2]CO + Oc1cc[c]s1", "enthalpy_of_homolysis_kcal_per_mol": 109.7}
{"bond": "C-O", "radicals_formed": "OCCc1cc[c]s1 + [OH]", "enthalpy_of_homolysis_kcal_per_mol": 110.5}
{"bond": "O-H", "radicals_formed": "[O]CCc1ccc(O)s1 + [H]", "enthalpy_of_homolysis_kcal_per_mol": 106.4}
{"bond": "C-H", "radicals_formed": "O[CH]Cc1ccc(O)s1 + [H]", "enthalpy_of_homolysis_kcal_per_mol": 95.2}
{"bond": "C-H", "radicals_formed": "OC[CH]c1ccc(O)s1 + [H]", "enthalpy_of_homolysis_kcal_per_mol": 86.4}
{"bond": "C-H", "radicals_formed": "OCCc1[c]cc(O)s1 + [H]", "enthalpy_of_homolysis_kcal_per_mol": 115.1}
{"bond": "C-H", "radicals_formed": "OCCc1c[c]c(O)s1 + [H]", "enthalpy_of_homolysis_kcal_per_mol": 116.3}
{"bond": "O-H", "radicals_formed": "[O]c1ccc(CCO)s1 + [H]", "enthalpy_of_homolysis_kcal_per_mol": 69.9}

### CNC(=O)C(N)C(C)=O

{"bond": "C-N", "radicals_formed": "[CH3] + CC(=O)C(N)C([NH])=O", "enthalpy_of_homolysis_kcal_per_mol": 98.0}
{"bond": "C-N", "radicals_formed": "C[NH] + CC(=O)C(N)[C]=O", "enthalpy_of_homolysis_kcal_per_mol": 102.1}
{"bond": "C-N", "radicals_formed": "CNC(=O)[CH]C(C)=O + [NH2]", "enthalpy_of_homolysis_kcal_per_mol": 79.7}
{"bond": "C-C", "radicals_formed": "CNC(=O)[CH]N + C[C]=O", "enthalpy_of_homolysis_kcal_per_mol": 69.3}
{"bond": "C-C", "radicals_formed": "CNC(=O)C(N)[C]=O + [CH3]", "enthalpy_of_homolysis_kcal_per_mol": 88.7}
{"bond": "C-H", "radicals_formed": "[CH2]NC(=O)C(N)C(C)=O + [H]", "enthalpy_of_homolysis_kcal_per_mol": 93.1}
{"bond": "N-H", "radicals_formed": "C[N]C(=O)C(N)C(C)=O + [H]", "enthalpy_of_homolysis_kcal_per_mol": 110.7}
{"bond": "C-H", "radicals_formed": "CNC(=O)[C](N)C(C)=O + [H]", "enthalpy_of_homolysis_kcal_per_mol": 78.2}
{"bond": "N-H", "radicals_formed": "CNC(=O)C([NH])C(C)=O + [H]", "enthalpy_of_homolysis_kcal_per_mol": 102.0}
{"bond": "C-H", "radicals_formed": "[CH2]C(=O)C(N)C(=O)NC + [H]", "enthalpy_of_homolysis_kcal_per_mol": 95.7}

### CC(=O)NCPF

{"bond": "C-C", "radicals_formed": "[CH3] + O=[C]NCPF", "enthalpy_of_homolysis_kcal_per_mol": 89.3}
{"bond": "C-N", "radicals_formed": "C[C]=O + [NH]CPF", "enthalpy_of_homolysis_kcal_per_mol": 94.1}
{"bond": "C-N", "radicals_formed": "CC([NH])=O + [CH2]PF", "enthalpy_of_homolysis_kcal_per_mol": 90.8}
{"bond": "C-P", "radicals_formed": "[CH2]NC(C)=O + F[PH]", "enthalpy_of_homolysis_kcal_per_mol": 65.4}
{"bond": "F-P", "radicals_formed": "CC(=O)NC[PH] + [F]", "enthalpy_of_homolysis_kcal_per_mol": 117.5}
{"bond": "C-H", "radicals_formed": "[CH2]C(=O)NCPF + [H]", "enthalpy_of_homolysis_kcal_per_mol": 98.3}
{"bond": "N-H", "radicals_formed": "CC(=O)[N]CPF + [H]", "enthalpy_of_homolysis_kcal_per_mol": 102.1}
{"bond": "C-H", "radicals_formed": "CC(=O)N[CH]PF + [H]", "enthalpy_of_homolysis_kcal_per_mol": 88.3}
{"bond": "P-H", "radicals_formed": "CC(=O)NC[P]F + [H]", "enthalpy_of_homolysis_kcal_per_mol": 79.1}

### CN(C)C1COCOC1

{"bond": "C-N", "radicals_formed": "[CH3] + C[N]C1COCOC1", "enthalpy_of_homolysis_kcal_per_mol": 76.8}
{"bond": "C-N", "radicals_formed": "C[N]C + [CH]1COCOC1", "enthalpy_of_homolysis_kcal_per_mol": 79.5}
{"bond": "C-H", "radicals_formed": "[CH2]N(C)C1COCOC1 + [H]", "enthalpy_of_homolysis_kcal_per_mol": 92.1}
{"bond": "C-H", "radicals_formed": "CN(C)[C]1COCOC1 + [H]", "enthalpy_of_homolysis_kcal_per_mol": 93.9}
{"bond": "C-H", "radicals_formed": "CN(C)C1[CH]OCOC1 + [H]", "enthalpy_of_homolysis_kcal_per_mol": 96.7}
{"bond": "C-H", "radicals_formed": "CN(C)C1CO[CH]OC1 + [H]", "enthalpy_of_homolysis_kcal_per_mol": 96.4}

### [N-]=[N+]=NCOC(F)(F)F

{"bond": "C-N", "radicals_formed": "[N]=[N+]=[N-] + [CH2]OC(F)(F)F", "enthalpy_of_homolysis_kcal_per_mol": 72.4}
{"bond": "C-O", "radicals_formed": "[CH2]N=[N+]=[N-] + [O]C(F)(F)F", "enthalpy_of_homolysis_kcal_per_mol": 89.8}
{"bond": "C-O", "radicals_formed": "[N-]=[N+]=NC[O] + F[C](F)F", "enthalpy_of_homolysis_kcal_per_mol": 101.6}
{"bond": "C-F", "radicals_formed": "[N-]=[N+]=NCO[C](F)F + [F]", "enthalpy_of_homolysis_kcal_per_mol": 127.4}
{"bond": "C-H", "radicals_formed": "[N-]=[N+]=N[CH]OC(F)(F)F + [H]", "enthalpy_of_homolysis_kcal_per_mol": 94.1}